# Reaction enthalpies from bond strengths, calculated (isolated molecules, 298.15 K, bond dissociation enthalpies in kJ/mol, ±1.9 kJ/mol)

OCCSCO + [H][H] -> O + CCSCO: ΔH -81 kJ/mol
  broken: O-C in OCCSCO 400, H-H in [H][H] 435
  formed: O-H in O 496, C-H in CCSCO 420

COCC(C)(C)[N+](=O)[O-] + F -> CF + CC(C)(CO)[N+](=O)[O-]: ΔH 13 kJ/mol
  broken: C-O in COCC(C)(C)[N+](=O)[O-] 353, F-H in F 570
  formed: C-F in CF 461, O-H in CC(C)(CO)[N+](=O)[O-] 449